Bonds broken and formed, computed (gas phase, 298.15 K, bond dissociation enthalpies in kcal/mol, ±0.5 kcal/mol):

O=P(O)(O)OCCF + hydrogen, [H][H] → methyl phosphate, COP(=O)(O)O + fluoromethane, CF: ΔH -4.3 kcal/mol
  broken: C-C in O=P(O)(O)OCCF 92.7, H-H in hydrogen, [H][H] 104.1
  formed: C-H in methyl phosphate, COP(=O)(O)O 100.1, C-H in fluoromethane, CF 101.0